Reaction energies, computed (gas phase, 298.15 K, machine-learned potential, ±0.5 kcal/mol)

reaction	type	reaction enthalpy (kcal/mol)	ΔG (kcal/mol)
C=COCC#CC + Br (hydrogen bromide) -> CC#CCOCCBr	addition of hydrogen bromide to the C=C bond	-13.3	-3.3
C=COCC#CC + [H][H] (hydrogen) -> CC#CCOCC	hydrogenation of the C=C bond	-27.6	-19.6